**Conformers of FC(F)[C@H]1CC[C@H]2CCCS[C@@H]21, computed (gas phase, atoms numbered as in the SMILES, hydrogens last, machine-learned potential, ±0.1 kcal/mol)**

conformer: shape | energy above the lowest (kcal/mol)
1: F1-C2-C4-C5 62°; C6 on C7 equatorial; C4 on C12 equatorial | 0.00
2: F1-C2-C4-C5 -59°; C6 on C7 equatorial; C4 on C12 equatorial | 1.56
3: F1-C2-C4-C5 60° | 4.95
4: F1-C2-C4-C5 180° | 5.88